Proton affinities, computed (isolated molecules, 298.15 K, ±0.5 kcal/mol)

c1nc2c(s1)C1CCCCC1C2:

| ion formed | atom | proton affinity (kcal/mol) |
| --- | --- | --- |
| c1[nH+]c2c(s1)C1CCCCC1C2 | N | 224.3 |

c1nc2c(s1)CC2:

| ion formed | atom | proton affinity (kcal/mol) |
| --- | --- | --- |
| c1[nH+]c2c(s1)CC2 | N | 218.9 |

c1nc2c(s1)CCCC2:

| ion formed | atom | proton affinity (kcal/mol) |
| --- | --- | --- |
| c1[nH+]c2c(s1)CCCC2 | N | 224.3 |

c1nc2c(s1)CCCN2:

| ion formed | atom | proton affinity (kcal/mol) |
| --- | --- | --- |
| c1[nH+]c2c(s1)CCCN2 | N | 223.2 |
| c1nc2c(s1)CCC[NH2+]2 | N | 218.1 |

c1nc2c(s1)CCN2:

| ion formed | atom | proton affinity (kcal/mol) |
| --- | --- | --- |
| c1[nH+]c2c(s1)CCN2 | N | 220.6 |
| c1nc2c(s1)CC[NH2+]2 | N | 216.4 |

c1nc2c(s1)CNCS2:

| ion formed | atom | proton affinity (kcal/mol) |
| --- | --- | --- |
| c1[nH+]c2c(s1)CNCS2 | N | 220.2 |
| c1nc2c(s1)C[NH2+]CS2 | N | 212.5 |
| c1nc2c(s1)CNC[SH+]2 | S | 199.7 |

c1nc2c(s1)CSC1NCCC21:

| ion formed | atom | proton affinity (kcal/mol) |
| --- | --- | --- |
| c1nc2c(s1)CSC1[NH2+]CCC21 | N | 225.6 |
| c1[nH+]c2c(s1)CSC1NCCC21 | N | 223.1 |
| c1nc2c(s1)C[SH+]C1NCCC21 | S | 205.9 |

c1nc2c(s1)SCCC2:

| ion formed | atom | proton affinity (kcal/mol) |
| --- | --- | --- |
| c1[nH+]c2c(s1)SCCC2 | N | 221.6 |
| c1nc2c(s1)[SH+]CCC2 | S | 196.1 |